Calculated bond dissociation enthalpy by substituent (gas phase, 298.15 K, from a machine-learned potential, ±2 kJ/mol)

substituent	molecule	product	bond dissociation enthalpy (kJ/mol)
trifluoromethyl	CC(=O)Oc1cccc(C(F)(F)F)n1	CC(=O)Oc1[c]ccc(C(F)(F)F)n1 + [H]	478.3
bromo	CC(=O)Oc1cccc(Br)n1	CC(=O)Oc1[c]ccc(Br)n1 + [H]	479.0
methylsulfonyl	CC(=O)Oc1cccc(S(C)(=O)=O)n1	CC(=O)Oc1[c]ccc(S(C)(=O)=O)n1 + [H]	480.5
fluoro	CC(=O)Oc1cccc(F)n1	CC(=O)Oc1[c]ccc(F)n1 + [H]	485.7
formyl	CC(=O)Oc1cccc(C=O)n1	CC(=O)Oc1[c]ccc(C=O)n1 + [H]	480.9

substituent	molecule	product	bond dissociation enthalpy (kJ/mol)
isopropyl	CCCCC(C)C	CC[CH]CC(C)C + [H]	412.4
amino	CCCCN	CC[CH]CN + [H]	414.8
trifluoromethyl	CCCCC(F)(F)F	CC[CH]CC(F)(F)F + [H]	417.9
methoxy	CCCCOC	CC[CH]COC + [H]	418.8
aminomethyl	CCCCCN	CC[CH]CCN + [H]	412.4

substituent	molecule	product	bond dissociation enthalpy (kJ/mol)
benzyl	CC(N)CCc1ccccc1	CC(N)[CH]Cc1ccccc1 + [H]	417.5
phenyl	CC(N)Cc1ccccc1	CC(N)[CH]c1ccccc1 + [H]	377.6
acetoxy	CC(=O)OCC(C)N	CC(=O)O[CH]C(C)N + [H]	413.4
amino	CC(N)CN	CC(N)[CH]N + [H]	385.3
H	CC(C)N	[CH2]C(C)N + [H]	427.9